Enthalpies of isomers, computed (gas phase, 298.15 K)

C6H7F3 (±0.4 kcal/mol)

isomer: enthalpy above the lowest of these (kcal/mol)
C=C[C@H]1C[C@@H]1C(F)(F)F: 0.0
CCC#CCC(F)(F)F: 3.8
CCC=C=CC(F)(F)F: 6.0
FC(F)/C=C/[C@H]1C[C@H]1F: 16.3

C5H8BrNO (±0.18 kcal/mol)

C=C(N)CO/C=C\Br: 0.0
C=C(N)CO/C=C/Br: 0.9

C12H20S2 (±0.2 kcal/mol)

CC[C@H]1SC[C@@H]2CC[C@H]3SCCC[C@]213: 0.0
CC[C@H]1SC[C@H]2CC[C@@H]3SCCC[C@@]213: 0.5
CC[C@H]1SC[C@H]2CC[C@H]3SCCC[C@@]213: 3.1
CC[C@H]1SC[C@H]2CC[C@@H]3SCCC[C@]213: 26.5

C8H13NO2 (±0.2 kcal/mol)

C=C[C@@H]1CC[C@@H]([N+](=O)[O-])CC1: 0.0
C=C[C@@H]1CC[C@H]([N+](=O)[O-])CC1: 1.8

C12H15F2N4O3PS (±0.3 kcal/mol)

CSc1cccc([C@H](O)C[P@](CC(F)F)c2nnno2)c1NO: 0.0
CSc1cccc([C@H](O)C[P@@](CC(F)F)c2nnno2)c1NO: 1.3

C9H11F (±0.2 kcal/mol)

CC#C[C@H]1C[C@H]1/C=C/CF: 0.0
CC#C[C@H]1C[C@@H]1/C=C/CF: 0.9
CC#C[C@H]1C[C@@H]1/C=C\CF: 2.6
CC#C[C@H]1C[C@H]1/C=C\CF: 2.7

C11H16N2O2 (±0.7 kcal/mol)

CC(=O)N[C@](N)(O)Cc1ccc(C)cc1: 0.0
CC(=O)N[C@](N)(O)CCc1ccccc1: 2.5
CC(C)(C)N[C@H](C(=O)O)c1ccncc1: 17.4
COc1cc(C(C)(C)CC=O)nc(C)n1: 26.0
CN(C)[C@H](NCc1ccccc1)C(=O)O: 28.6
CN(C)CNC(=O)COc1ccccc1: 35.4
CO/C(CCCO)=N/Cc1ccncc1: 46.5
c1ncc(OC[C@H]2CCC[C@H]3CN[C@H]32)o1: 67.9

C6H10N2O3 (±0.5 kcal/mol)

CC(=O)NCNC(=O)CC=O: 0.0
C=C[C@H](N)C(=O)OCC(N)=O: 15.5
CC(=O)O/C=N\C(=O)CCN: 16.6
NC(=O)[C@H]1CCN(O)C(=O)C1: 24.0
CC(=O)ONC(=O)NC1CC1: 50.1
NC(=O)[C@H]1CC[C@H]([N+](=O)[O-])C1: 57.1
OCCNc1nocc1CO: 59.5
C=CCCC(=O)NC[N+](=O)[O-]: 80.2